# Conformers, computed (gas phase, atoms numbered as in the SMILES, hydrogens last, ±0.4 kJ/mol)

## F[C@@H]1C(Cl)(Cl)[C@@]1(SC(F)(F)C(F)(F)F)C(F)(F)F

conformer: shape | ΔE (kJ/mol)
1: C3-C6-S7-C8 -138°; C6-S7-C8-F9 15°; S7-C8-C11-F12 173°; C3-C6-C15-F16 172° | 0.00
2: C3-C6-S7-C8 84°; C6-S7-C8-F9 89°; S7-C8-C11-F12 -52°; C3-C6-C15-F16 -73° | 1.31
3: C3-C6-S7-C8 73°; C6-S7-C8-F9 -6°; S7-C8-C11-F12 56°; C3-C6-C15-F16 47° | 3.41
4: C3-C6-S7-C8 97°; C6-S7-C8-F9 177°; S7-C8-C11-F12 63°; C3-C6-C15-F16 -69° | 7.15
5: C3-C6-S7-C8 -117°; C6-S7-C8-F9 -170°; S7-C8-C11-F12 -178°; C3-C6-C15-F16 171° | 12.38

## F[C@@H]1C(Cl)(Cl)[C@]1(SC(F)(F)C(F)(F)F)C(F)(F)F

1: C3-C6-S7-C8 117°; C6-S7-C8-F9 33°; S7-C8-C11-F12 52°; C3-C6-C15-F16 -168° | 0.00
2: C3-C6-S7-C8 -71°; C6-S7-C8-F9 2°; S7-C8-C11-F12 -175°; C3-C6-C15-F16 83° | 2.43
3: C3-C6-S7-C8 111°; C6-S7-C8-F9 -65°; S7-C8-C11-F12 -66°; C3-C6-C15-F16 -168° | 2.81
4: C3-C6-S7-C8 -96°; C6-S7-C8-F9 -61°; S7-C8-C11-F12 -62°; C3-C6-C15-F16 -49° | 8.05
5: C3-C6-S7-C8 -64°; C6-S7-C8-F9 -159°; S7-C8-C11-F12 179°; C3-C6-C15-F16 91° | 20.05